Conformers (calculated, isolated molecules, atoms numbered as in the SMILES, hydrogens last, ±0.4 kJ/mol):

**CC(=O)Nc1ccc(C(N)=O)c(NC(=O)c2ccccc2)c1**

conformer,shape,relative energy (kJ/mol)
1,C1-C2-N4-C5 -177°; C2-N4-C5-C6 -2°; C7-C8-C9-N10 -19°; C8-C9-N10-H29 -20°; C8-C12-N13-C14 -174°; hydrogen bond N13-H···O11 1.79 Å,0.0
2,C1-C2-N4-C5 178°; C2-N4-C5-C6 5°; C7-C8-C9-N10 -19°; C8-C9-N10-H29 -20°; C8-C12-N13-C14 -175°; hydrogen bond N13-H···O11 1.79 Å,0.1
3,C1-C2-N4-C5 -179°; C2-N4-C5-C6 2°; C7-C8-C9-N10 -18°; C8-C9-N10-H29 -19°; C8-C12-N13-C14 -173°; hydrogen bond N13-H···O11 1.79 Å,0.1
4,C1-C2-N4-C5 0°; C2-N4-C5-C6 -150°; C7-C8-C9-N10 -16°; C8-C9-N10-H29 -21°; C8-C12-N13-C14 180°; hydrogen bond N13-H···O11 1.78 Å,13.4
5,C1-C2-N4-C5 -176°; C2-N4-C5-C6 168°; C7-C8-C9-N10 20°; C8-C9-N10-H29 173°; C8-C12-N13-C14 166°; hydrogen bond N13-H···O11 1.80 Å,14.2

**OC[C@H]1CCCc2ccccc21**

conformer,shape,relative energy (kJ/mol)
1,H13-O1-C2-C3 -59°; O1-C2-C3-C4 -69°,0.0
2,H13-O1-C2-C3 180°; O1-C2-C3-C4 60°,1.8
3,H13-O1-C2-C3 -67°; O1-C2-C3-C4 59°,5.6
4,H13-O1-C2-C3 167°; O1-C2-C3-C4 165°,7.1
5,H13-O1-C2-C3 -68°; O1-C2-C3-C4 168°,9.3